# Computed effects of one substituent (isolated molecules, 298.15 K, ±3 kJ/mol)

## Addition of methanol to the carbonyl group with CO

{"substituent": "nitro", "molecule": "O=C(C[N+](=O)[O-])c1cccc(Cl)c1", "product": "COC(O)(C[N+](=O)[O-])c1cccc(Cl)c1", "reaction_enthalpy_kj_per_mol": -58}
{"substituent": "methylsulfonyl", "molecule": "CS(=O)(=O)CC(=O)c1cccc(Cl)c1", "product": "COC(O)(CS(C)(=O)=O)c1cccc(Cl)c1", "reaction_enthalpy_kj_per_mol": -53}
{"substituent": "methoxycarbonyl", "molecule": "COC(=O)CC(=O)c1cccc(Cl)c1", "product": "COC(=O)CC(O)(OC)c1cccc(Cl)c1", "reaction_enthalpy_kj_per_mol": -53}
{"substituent": "mercapto", "molecule": "O=C(CS)c1cccc(Cl)c1", "product": "COC(O)(CS)c1cccc(Cl)c1", "reaction_enthalpy_kj_per_mol": -51}
{"substituent": "fluoro", "molecule": "O=C(CF)c1cccc(Cl)c1", "product": "COC(O)(CF)c1cccc(Cl)c1", "reaction_enthalpy_kj_per_mol": -51}
{"substituent": "amino", "molecule": "NCC(=O)c1cccc(Cl)c1", "product": "COC(O)(CN)c1cccc(Cl)c1", "reaction_enthalpy_kj_per_mol": -51}
{"substituent": "chloro", "molecule": "O=C(CCl)c1cccc(Cl)c1", "product": "COC(O)(CCl)c1cccc(Cl)c1", "reaction_enthalpy_kj_per_mol": -50}
{"substituent": "dimethylamino", "molecule": "CN(C)CC(=O)c1cccc(Cl)c1", "product": "COC(O)(CN(C)C)c1cccc(Cl)c1", "reaction_enthalpy_kj_per_mol": -50}
{"substituent": "methoxy", "molecule": "COCC(=O)c1cccc(Cl)c1", "product": "COCC(O)(OC)c1cccc(Cl)c1", "reaction_enthalpy_kj_per_mol": -48}
{"substituent": "methylthio", "molecule": "CSCC(=O)c1cccc(Cl)c1", "product": "COC(O)(CSC)c1cccc(Cl)c1", "reaction_enthalpy_kj_per_mol": -45}
{"substituent": "acetamido", "molecule": "CC(=O)NCC(=O)c1cccc(Cl)c1", "product": "COC(O)(CNC(C)=O)c1cccc(Cl)c1", "reaction_enthalpy_kj_per_mol": -44}
{"substituent": "acetoxy", "molecule": "CC(=O)OCC(=O)c1cccc(Cl)c1", "product": "COC(O)(COC(C)=O)c1cccc(Cl)c1", "reaction_enthalpy_kj_per_mol": -44}
{"substituent": "vinyl", "molecule": "C=CCC(=O)c1cccc(Cl)c1", "product": "C=CCC(O)(OC)c1cccc(Cl)c1", "reaction_enthalpy_kj_per_mol": -43}
{"substituent": "hydroxy", "molecule": "O=C(CO)c1cccc(Cl)c1", "product": "COC(O)(CO)c1cccc(Cl)c1", "reaction_enthalpy_kj_per_mol": -42}
{"substituent": "phenyl", "molecule": "O=C(Cc1ccccc1)c1cccc(Cl)c1", "product": "COC(O)(Cc1ccccc1)c1cccc(Cl)c1", "reaction_enthalpy_kj_per_mol": -41}
{"substituent": "trifluoromethyl", "molecule": "O=C(CC(F)(F)F)c1cccc(Cl)c1", "product": "COC(O)(CC(F)(F)F)c1cccc(Cl)c1", "reaction_enthalpy_kj_per_mol": -40}
{"substituent": "cyclopropyl", "molecule": "O=C(CC1CC1)c1cccc(Cl)c1", "product": "COC(O)(CC1CC1)c1cccc(Cl)c1", "reaction_enthalpy_kj_per_mol": -40}
{"substituent": "hydroxymethyl", "molecule": "O=C(CCO)c1cccc(Cl)c1", "product": "COC(O)(CCO)c1cccc(Cl)c1", "reaction_enthalpy_kj_per_mol": -36}
{"substituent": "isopropyl", "molecule": "CC(C)CC(=O)c1cccc(Cl)c1", "product": "COC(O)(CC(C)C)c1cccc(Cl)c1", "reaction_enthalpy_kj_per_mol": -27}
{"substituent": "aminomethyl", "molecule": "NCCC(=O)c1cccc(Cl)c1", "product": "COC(O)(CCN)c1cccc(Cl)c1", "reaction_enthalpy_kj_per_mol": -26}

## Bond dissociation enthalpy

{"substituent": "4-cyanophenyl", "molecule": "C=CCC(N)(C#N)c1ccc(C#N)cc1", "product": "C=CC[C](N)c1ccc(C#N)cc1 + [C]#N", "bond_dissociation_enthalpy_kj_per_mol": 407}
{"substituent": "isopropenyl", "molecule": "C=CCC(N)(C#N)C(=C)C", "product": "C=CC[C](N)C(=C)C + [C]#N", "bond_dissociation_enthalpy_kj_per_mol": 414}
{"substituent": "4-(trifluoromethyl)phenyl", "molecule": "C=CCC(N)(C#N)c1ccc(C(F)(F)F)cc1", "product": "C=CC[C](N)c1ccc(C(F)(F)F)cc1 + [C]#N", "bond_dissociation_enthalpy_kj_per_mol": 416}
{"substituent": "dihydroxyboryl", "molecule": "C=CCC(N)(C#N)B(O)O", "product": "C=CC[C](N)B(O)O + [C]#N", "bond_dissociation_enthalpy_kj_per_mol": 427}
{"substituent": "H", "molecule": "C=CCC(N)C#N", "product": "C=CC[CH]N + [C]#N", "bond_dissociation_enthalpy_kj_per_mol": 469}
{"substituent": "methyl", "molecule": "C=CCC(C)(N)C#N", "product": "C=CC[C](C)N + [C]#N", "bond_dissociation_enthalpy_kj_per_mol": 469}

{"substituent": "amino", "molecule": "Nc1ccc(Cc2ccccc2)[nH]1", "product": "NC1=CC=C(Cc2ccccc2)[N]1 + [H]", "bond_dissociation_enthalpy_kj_per_mol": 322}
{"substituent": "2-thienyl", "molecule": "c1ccc(Cc2ccc(-c3cccs3)[nH]2)cc1", "product": "C1=C(Cc2ccccc2)[N]C(c2cccs2)=C1 + [H]", "bond_dissociation_enthalpy_kj_per_mol": 349}
{"substituent": "vinyl", "molecule": "C=Cc1ccc(Cc2ccccc2)[nH]1", "product": "C=CC1=CC=C(Cc2ccccc2)[N]1 + [H]", "bond_dissociation_enthalpy_kj_per_mol": 363}
{"substituent": "cyclopropyl", "molecule": "c1ccc(Cc2ccc(C3CC3)[nH]2)cc1", "product": "C1=C(Cc2ccccc2)[N]C(C2CC2)=C1 + [H]", "bond_dissociation_enthalpy_kj_per_mol": 365}
{"substituent": "bromo", "molecule": "Brc1ccc(Cc2ccccc2)[nH]1", "product": "BrC1=CC=C(Cc2ccccc2)[N]1 + [H]", "bond_dissociation_enthalpy_kj_per_mol": 367}
{"substituent": "methyl", "molecule": "Cc1ccc(Cc2ccccc2)[nH]1", "product": "CC1=CC=C(Cc2ccccc2)[N]1 + [H]", "bond_dissociation_enthalpy_kj_per_mol": 373}
{"substituent": "tert-butyl", "molecule": "CC(C)(C)c1ccc(Cc2ccccc2)[nH]1", "product": "CC(C)(C)C1=CC=C(Cc2ccccc2)[N]1 + [H]", "bond_dissociation_enthalpy_kj_per_mol": 373}
{"substituent": "ethyl", "molecule": "CCc1ccc(Cc2ccccc2)[nH]1", "product": "CCC1=CC=C(Cc2ccccc2)[N]1 + [H]", "bond_dissociation_enthalpy_kj_per_mol": 373}
{"substituent": "ethynyl", "molecule": "C#Cc1ccc(Cc2ccccc2)[nH]1", "product": "C#CC1=CC=C(Cc2ccccc2)[N]1 + [H]", "bond_dissociation_enthalpy_kj_per_mol": 377}
{"substituent": "H", "molecule": "c1ccc(Cc2ccc[nH]2)cc1", "product": "C1=C[N]C(Cc2ccccc2)=C1 + [H]", "bond_dissociation_enthalpy_kj_per_mol": 386}
{"substituent": "carbamoyl", "molecule": "NC(=O)c1ccc(Cc2ccccc2)[nH]1", "product": "NC(=O)C1=CC=C(Cc2ccccc2)[N]1 + [H]", "bond_dissociation_enthalpy_kj_per_mol": 386}
{"substituent": "cyano", "molecule": "N#Cc1ccc(Cc2ccccc2)[nH]1", "product": "N#CC1=CC=C(Cc2ccccc2)[N]1 + [H]", "bond_dissociation_enthalpy_kj_per_mol": 391}
{"substituent": "silyl", "molecule": "[SiH3]c1ccc(Cc2ccccc2)[nH]1", "product": "[SiH3]C1=CC=C(Cc2ccccc2)[N]1 + [H]", "bond_dissociation_enthalpy_kj_per_mol": 395}
{"substituent": "nitro", "molecule": "O=[N+]([O-])c1ccc(Cc2ccccc2)[nH]1", "product": "O=[N+]([O-])C1=CC=C(Cc2ccccc2)[N]1 + [H]", "bond_dissociation_enthalpy_kj_per_mol": 405}
{"substituent": "carboxy", "molecule": "O=C(O)c1ccc(Cc2ccccc2)[nH]1", "product": "O=C(O)C1=CC=C(Cc2ccccc2)[N]1 + [H]", "bond_dissociation_enthalpy_kj_per_mol": 405}
{"substituent": "methoxycarbonyl", "molecule": "COC(=O)c1ccc(Cc2ccccc2)[nH]1", "product": "COC(=O)C1=CC=C(Cc2ccccc2)[N]1 + [H]", "bond_dissociation_enthalpy_kj_per_mol": 408}